**Electron affinities of radicals (calculated, isolated molecules, 298.15 K, machine-learned potential, ±0.5 kcal/mol)**

radical                           anion                              electron affinity (kcal/mol)
[S]c1nccc(-c2ccccc2)n1            [S-]c1nccc(-c2ccccc2)n1            65.4
Oc1nccc([S])n1                    Oc1nccc([S-])n1                    74.1
[O]c1nccc(S)n1                    [O-]c1nccc(S)n1                    79.3
[S]c1ccnc(Br)n1                   [S-]c1ccnc(Br)n1                   79.9
[O]c1nccc(F)n1                    [O-]c1nccc(F)n1                    82.4
[O]c1nccc(Cl)n1                   [O-]c1nccc(Cl)n1                   83.9
[O]c1nccc(Br)n1                   [O-]c1nccc(Br)n1                   85.1
C#Cc1cc(-c2ccccc2)nc(C([O])=O)n1  C#Cc1cc(-c2ccccc2)nc(C(=O)[O-])n1  86.0
[O]c1nccc(C(F)(F)F)n1             [O-]c1nccc(C(F)(F)F)n1             87.1
[O]c1ccnc(F)n1                    [O-]c1ccnc(F)n1                    87.6
[O]c1ccnc(Cl)n1                   [O-]c1ccnc(Cl)n1                   89.0
[C]#Cc1cc(-c2ccccc2)nc(C(=O)O)n1  [C-]#Cc1cc(-c2ccccc2)nc(C(=O)O)n1  98.0